**Conformers of Nc1cc(CO[C@H]2C[C@H]3CCN[C@H]3CN2)no1, calculated (isolated molecules, atoms numbered as in the SMILES, hydrogens last, machine-learned potential, ±0.4 kJ/mol)**

conformer: shape | energy above the lowest (kJ/mol)
1: H18-N1-C2-C3 -158°; C3-C4-C5-O6 39°; C4-C5-O6-C7 -177°; C5-O6-C7-C8 171°; O6 on C7 equatorial; C10 on C9 equatorial; N12 on C13 axial | 0.0
2: H18-N1-C2-C3 -28°; C3-C4-C5-O6 83°; C4-C5-O6-C7 -57°; C5-O6-C7-C8 -178°; O6 on C7 equatorial; C10 on C9 equatorial; N12 on C13 axial | 0.9
3: H18-N1-C2-C3 -26°; C3-C4-C5-O6 44°; C4-C5-O6-C7 -174°; C5-O6-C7-C8 174°; O6 on C7 axial; C10 on C9 axial; N12 on C13 equatorial | 2.5
4: H18-N1-C2-C3 26°; C3-C4-C5-O6 -62°; C4-C5-O6-C7 -78°; C5-O6-C7-C8 92°; O6 on C7 axial; C10 on C9 axial; N12 on C13 equatorial | 5.7
5: H18-N1-C2-C3 28°; C3-C4-C5-O6 -49°; C4-C5-O6-C7 177°; C5-O6-C7-C8 75°; O6 on C7 axial; C10 on C9 axial; N12 on C13 equatorial | 6.8